**Reaction enthalpies from bond strengths (computed, isolated molecules, 298.15 K, bond dissociation enthalpies in kJ/mol, machine-learned potential, ±3 kJ/mol)**

CCc1ccc(C2CC2)o1 + hydrogen bromide (Br) → BrCCc1ccc(C2CC2)o1 + hydrogen ([H][H])
Broken: C-H in CCc1ccc(C2CC2)o1 427.4, Br-H in hydrogen bromide (Br) 364.7
Formed: C-Br in BrCCc1ccc(C2CC2)o1 300.7, H-H in hydrogen ([H][H]) 435.4
ΔH = 792.1 - 736.1 = 56.0 kJ/mol

CS(=O)(=O)C1CC([N+](=O)[O-])C(=O)O1 + chloromethane (CCl) → nitromethane (C[N+](=O)[O-]) + CS(=O)(=O)C1CC(Cl)C(=O)O1
Broken: N-C in CS(=O)(=O)C1CC([N+](=O)[O-])C(=O)O1 209.0, C-Cl in chloromethane (CCl) 349.7
Formed: N-C in nitromethane (C[N+](=O)[O-]) 253.2, C-Cl in CS(=O)(=O)C1CC(Cl)C(=O)O1 313.8
ΔH = 558.7 - 567.0 = -8.3 kJ/mol

CS(=O)(=O)OCCc1ccc(F)cc1 + hydrogen chloride (Cl) → Fc1ccc(CCCl)cc1 + CS(=O)(=O)O
Broken: C-O in CS(=O)(=O)OCCc1ccc(F)cc1 375.5, Cl-H in hydrogen chloride (Cl) 431.1
Formed: C-Cl in Fc1ccc(CCCl)cc1 356.8, O-H in CS(=O)(=O)O 452.1
ΔH = 806.6 - 808.9 = -2.3 kJ/mol